Conformers (computed, gas phase, atoms numbered as in the SMILES, hydrogens last, from a machine-learned potential, ±0.1 kcal/mol)

CC(=O)N/C=C/C=C\C=C\C(C)(C)C:

conformer,shape,ΔE (kcal/mol)
1,C1-C2-N4-C5 -179°; C2-N4-C5-C6 180°; C5-C6-C7-C8 180°; C7-C8-C9-C10 180°; C9-C10-C11-C12 0°,0.00
2,C1-C2-N4-C5 0°; C2-N4-C5-C6 -180°; C5-C6-C7-C8 180°; C7-C8-C9-C10 180°; C9-C10-C11-C12 0°,1.19
3,C1-C2-N4-C5 177°; C2-N4-C5-C6 2°; C5-C6-C7-C8 -180°; C7-C8-C9-C10 180°; C9-C10-C11-C12 -1°,1.58
4,C1-C2-N4-C5 -178°; C2-N4-C5-C6 -179°; C5-C6-C7-C8 -36°; C7-C8-C9-C10 172°; C9-C10-C11-C12 0°,2.91
5,C1-C2-N4-C5 179°; C2-N4-C5-C6 -179°; C5-C6-C7-C8 -176°; C7-C8-C9-C10 43°; C9-C10-C11-C12 -121°,2.94

CC(=O)N/C=C/C=C/C=C\C(C)C:

conformer,shape,ΔE (kcal/mol)
1,C1-C2-N4-C5 178°; C2-N4-C5-C6 -180°; C5-C6-C7-C8 180°; C7-C8-C9-C10 180°; C9-C10-C11-C12 -119°,0.00
2,C1-C2-N4-C5 178°; C2-N4-C5-C6 1°; C5-C6-C7-C8 -179°; C7-C8-C9-C10 -180°; C9-C10-C11-C12 -119°,1.87
3,C1-C2-N4-C5 -178°; C2-N4-C5-C6 -180°; C5-C6-C7-C8 180°; C7-C8-C9-C10 179°; C9-C10-C11-C12 64°,2.91
4,C1-C2-N4-C5 179°; C2-N4-C5-C6 -179°; C5-C6-C7-C8 -180°; C7-C8-C9-C10 -180°; C9-C10-C11-C12 63°,2.99
5,C1-C2-N4-C5 0°; C2-N4-C5-C6 1°; C5-C6-C7-C8 180°; C7-C8-C9-C10 180°; C9-C10-C11-C12 -118°,4.59

CC(=O)N/C=C/C=C\C=C\C(C)C:

conformer,shape,ΔE (kcal/mol)
1,C1-C2-N4-C5 178°; C2-N4-C5-C6 -180°; C5-C6-C7-C8 180°; C7-C8-C9-C10 180°; C9-C10-C11-C12 119°,0.00
2,C1-C2-N4-C5 -179°; C2-N4-C5-C6 180°; C5-C6-C7-C8 -180°; C7-C8-C9-C10 178°; C9-C10-C11-C12 120°,0.26
3,C1-C2-N4-C5 1°; C2-N4-C5-C6 180°; C5-C6-C7-C8 180°; C7-C8-C9-C10 -179°; C9-C10-C11-C12 120°,1.20
4,C1-C2-N4-C5 -1°; C2-N4-C5-C6 -179°; C5-C6-C7-C8 -180°; C7-C8-C9-C10 180°; C9-C10-C11-C12 123°,1.43
5,C1-C2-N4-C5 -177°; C2-N4-C5-C6 -1°; C5-C6-C7-C8 179°; C7-C8-C9-C10 -180°; C9-C10-C11-C12 -119°,1.60

CC(=O)N/C=C/C=C/C=C\C(N)=O:

conformer,shape,ΔE (kcal/mol)
1,C1-C2-N4-C5 178°; C2-N4-C5-C6 -180°; C5-C6-C7-C8 180°; C7-C8-C9-C10 180°; C9-C10-C11-N12 -180°,0.00
2,C1-C2-N4-C5 1°; C2-N4-C5-C6 179°; C5-C6-C7-C8 180°; C7-C8-C9-C10 180°; C9-C10-C11-N12 -179°,1.49
3,C1-C2-N4-C5 177°; C2-N4-C5-C6 -180°; C5-C6-C7-C8 180°; C7-C8-C9-C10 177°; C9-C10-C11-N12 -36°,2.43
4,C1-C2-N4-C5 -177°; C2-N4-C5-C6 -2°; C5-C6-C7-C8 -180°; C7-C8-C9-C10 -179°; C9-C10-C11-N12 179°,2.68

CC(=O)N/C=C/C=C/C=C/C1CC1:

conformer,shape,ΔE (kcal/mol)
1,C1-C2-N4-C5 180°; C2-N4-C5-C6 -180°; C5-C6-C7-C8 -180°; C7-C8-C9-C10 -180°; C9-C10-C11-C12 91°,0.00
2,C1-C2-N4-C5 0°; C2-N4-C5-C6 -179°; C5-C6-C7-C8 -179°; C7-C8-C9-C10 -179°; C9-C10-C11-C12 91°,1.33
3,C1-C2-N4-C5 -179°; C2-N4-C5-C6 -1°; C5-C6-C7-C8 -180°; C7-C8-C9-C10 -180°; C9-C10-C11-C12 89°,1.90
4,C1-C2-N4-C5 179°; C2-N4-C5-C6 -176°; C5-C6-C7-C8 28°; C7-C8-C9-C10 179°; C9-C10-C11-C12 -29°,3.57
5,C1-C2-N4-C5 -2°; C2-N4-C5-C6 -12°; C5-C6-C7-C8 -179°; C7-C8-C9-C10 -179°; C9-C10-C11-C12 92°,4.58

CC(=O)N/C=C/C=C\C=C\C1CC1:

conformer,shape,ΔE (kcal/mol)
1,C1-C2-N4-C5 -177°; C2-N4-C5-C6 180°; C5-C6-C7-C8 -180°; C7-C8-C9-C10 180°; C9-C10-C11-C12 21°,0.00
2,C1-C2-N4-C5 179°; C2-N4-C5-C6 -180°; C5-C6-C7-C8 180°; C7-C8-C9-C10 -179°; C9-C10-C11-C12 -36°,0.41
3,C1-C2-N4-C5 0°; C2-N4-C5-C6 -179°; C5-C6-C7-C8 -180°; C7-C8-C9-C10 180°; C9-C10-C11-C12 -89°,1.19
4,C1-C2-N4-C5 178°; C2-N4-C5-C6 1°; C5-C6-C7-C8 180°; C7-C8-C9-C10 -180°; C9-C10-C11-C12 18°,1.49